## Calculated geometry (gas phase, Å, at the energy minimum)

27
C9H14N2OS
N 4.514 -0.586 -1.391
C -3.628 0.948 1.882
S -1.379 1.992 0.632
C 2.950 -1.580 -2.404
C -1.573 -0.593 -0.040
C 0.641 0.554 -0.508
H -1.057 -1.478 -0.413
C 3.386 0.011 -0.919
H 2.475 -2.275 -3.073
H -3.955 1.968 2.071
H -2.233 -1.309 1.911
H -4.037 0.304 2.663
H -1.189 0.947 -1.524
H -2.591 -0.610 -0.430
C -0.869 0.672 -0.521
H 5.461 -0.383 -1.137
N 4.274 -1.548 -2.288
C -1.598 -0.532 1.483
H -1.717 1.152 2.842
H 3.417 0.802 -0.194
C -2.110 0.854 1.871
H 0.997 0.250 0.482
H -0.591 -0.676 1.876
C 2.346 -0.622 -1.567
H -4.043 0.639 0.923
O 1.010 -0.419 -1.473
H 1.098 1.517 -0.755

Structure: C[C@H]1CC[C@H](COc2cn[nH]c2)S1

27
C9H14N2OS
H -0.060 -0.225 -2.078
N -0.678 -3.987 2.164
H 2.890 3.558 -0.602
S -0.577 2.484 0.293
H 1.726 0.816 -0.688
H -0.610 1.376 -2.576
C -0.611 -2.657 1.888
C -1.117 -2.527 0.611
C 1.191 1.441 -1.406
H -1.882 -4.150 -0.729
H -2.088 0.945 -0.782
H -0.229 -1.944 2.595
N -1.184 -4.714 1.163
O -1.282 -1.420 -0.152
H 1.832 1.565 -2.280
H 0.253 -0.326 0.698
C -1.457 -3.832 0.207
C -0.811 -0.226 0.457
C 2.038 3.358 0.048
H 0.591 3.500 -1.532
H -0.390 -4.449 3.004
C -0.149 0.814 -1.762
H 1.759 4.291 0.535
C -1.032 0.913 -0.518
C 0.889 2.787 -0.762
H 2.343 2.650 0.819
H -1.356 -0.042 1.387

Structure: C[C@H]1CC[C@@H](COc2cn[nH]c2)S1

44
C19H22O2S
S 1.404 -0.306 1.893
O -0.912 -0.894 0.139
C -0.965 0.384 0.599
H -2.084 -1.991 2.079
H -6.625 -1.712 0.142
H 3.078 2.124 0.303
C -1.998 1.273 0.316
H -0.865 3.995 2.001
H 4.066 0.731 0.727
C -4.519 -1.535 -0.226
C -3.238 -1.618 0.312
C 4.720 0.043 -3.433
O 2.989 -0.319 -1.833
C 4.357 0.067 -1.970
H -4.064 -2.423 3.499
C -5.473 -2.102 1.911
C 2.452 0.247 -0.630
H 5.762 0.330 -3.569
C -5.634 -1.780 0.568
C 2.084 -0.882 0.315
H 0.983 2.408 2.485
C -0.896 2.989 1.608
C -3.079 -1.939 1.658
H 5.439 1.713 -1.022
H 4.011 2.181 -1.962
H 4.990 -0.643 -1.420
C -1.959 2.570 0.823
H 4.088 0.738 -3.984
H -4.647 -1.273 -1.269
C -4.194 -2.178 2.454
H 2.983 -1.434 0.596
H -6.337 -2.287 2.532
C 4.424 1.424 -1.292
C 0.139 2.101 1.883
H 4.580 -0.955 -3.846
H -2.285 -0.744 -1.408
H -2.847 0.961 -0.273
H 1.386 -1.562 -0.165
C 0.118 0.797 1.394
H -1.687 -2.345 -0.976
C 3.516 1.207 -0.086
H 1.545 0.789 -0.908
H -2.773 3.245 0.601
C -2.035 -1.397 -0.568

Structure: C[C@H]1CC[C@H](CSc2ccccc2OCc2ccccc2)O1

44
C19H22O2S
C 0.009 2.331 -0.510
H -0.560 -0.557 -1.789
H 2.229 -2.257 1.374
H 0.806 -4.177 -0.128
C 0.721 2.228 -1.823
H 0.934 3.733 -4.856
H -0.922 -3.811 -0.073
C -1.391 1.828 1.859
O -0.958 1.284 -0.458
O 0.812 -1.167 0.343
H -1.904 2.140 3.914
H -0.244 3.934 -2.691
H 0.712 2.203 0.317
C 1.639 1.197 -2.028
C 0.347 -2.114 -0.619
S -2.393 -1.373 -0.465
H 1.141 -2.275 -1.360
C -0.831 -1.520 -1.369
C -2.693 -0.604 2.101
C -2.123 -0.260 0.878
H 0.589 -3.830 2.243
H 0.187 -0.512 2.829
C 1.194 -0.899 2.681
H -0.893 2.782 1.774
C 1.132 3.022 -4.067
H 1.822 0.487 -1.230
H -0.482 3.302 -0.411
C -2.631 0.253 3.196
C 2.296 1.080 -3.246
C 2.044 1.994 -4.267
C 0.230 -3.019 1.612
C -1.474 0.980 0.758
H 1.866 -0.062 2.494
H 3.008 0.281 -3.401
H 1.518 -1.401 3.593
H -0.714 -2.649 2.014
C -1.972 1.466 3.072
C 0.070 -3.422 0.147
H -3.081 -0.036 4.135
H -1.099 -2.190 -2.189
C 0.471 3.136 -2.847
H 2.559 1.904 -5.213
C 1.213 -1.864 1.522
H -3.185 -1.564 2.186

Structure: C[C@H]1CC[C@@H](CSc2ccccc2OCc2ccccc2)O1

54
C20H32O2
H -5.879 0.136 2.009
H 5.151 0.869 -1.324
C 3.350 0.465 -0.231
C 1.165 0.261 1.116
H -4.609 0.152 4.005
H 0.959 0.688 2.100
H 4.374 -1.338 1.555
H -1.213 0.013 2.119
H 5.053 3.302 -1.052
H -3.600 -1.818 0.007
H 1.445 2.876 1.202
O -3.632 -0.020 1.595
H -4.021 -0.459 -1.015
H -2.726 1.298 2.928
H 3.011 -1.020 -2.528
C -1.163 -0.364 -1.991
C 4.592 -1.571 0.513
H -0.395 1.367 0.168
C 3.232 3.256 0.091
C -2.177 -1.431 -1.560
H 1.442 -0.780 1.287
H -3.462 -1.166 -3.275
O -6.035 0.825 2.660
H 0.469 -1.304 -0.985
C -2.658 -0.001 0.552
H -2.261 -2.443 -3.478
C 2.258 2.435 0.639
C 2.296 1.043 0.494
H 5.554 -1.119 0.265
H -3.680 -2.715 -2.462
H -2.623 1.018 0.147
H -1.649 0.614 -2.065
H 2.561 -1.508 -0.125
C -4.810 0.999 3.344
H 3.179 4.327 0.224
C 3.498 -1.033 -0.410
C -0.135 0.309 0.296
H -4.908 1.896 3.952
H 4.689 -2.652 0.412
H 0.847 0.293 -1.600
H 3.765 -2.514 -1.958
C 0.072 -0.288 -1.094
H 4.743 -1.073 -2.197
H -0.823 -0.608 -3.000
C 4.330 1.305 -0.772
C -3.662 1.156 2.378
H -1.139 -1.430 1.129
C 3.769 -1.428 -1.860
C 4.280 2.682 -0.621
C -1.269 -0.344 1.088
H -1.603 -2.258 -1.129
C -2.938 -1.975 -2.764
C -3.184 -0.951 -0.512
H -3.827 2.026 1.733

Structure: CC(C)c1ccccc1C[C@H]1CC[C@H](C)C[C@@H](OCCO)C1

34
C11H17N3O2S
H 1.756 1.292 2.914
O 1.862 -0.976 -2.773
H 3.064 -2.968 -1.104
C -2.603 -0.958 0.392
C 0.542 -0.211 -0.631
O 3.159 -0.225 -0.793
H 1.297 -3.174 -1.183
N -3.751 -0.482 0.876
S 2.035 -0.924 -1.348
C -0.669 -0.933 -1.255
C -2.722 0.559 -1.354
H 2.078 -2.598 0.332
C 0.240 1.133 1.394
C -1.987 -0.441 -0.737
H 1.991 2.012 0.508
C 2.106 -2.591 -0.753
H -0.037 -1.054 1.322
N -4.358 0.519 0.260
H 0.195 0.733 3.523
H 1.628 -0.480 1.232
H 1.315 1.520 -1.766
H -0.625 -0.804 -2.337
H -0.600 -2.003 -1.050
H -0.845 1.265 1.314
C 0.676 1.412 2.819
H -0.382 1.615 -1.343
H -2.183 -1.789 0.944
H -2.402 1.014 -2.283
H 0.559 3.039 0.356
C 0.596 1.305 -0.978
C 0.912 2.009 0.339
C 0.604 -0.274 0.911
H 0.423 2.431 3.113
N -3.872 1.025 -0.861

Structure: C[C@H]1CC[C@@](Cc2cnnnc2)(S(C)(=O)=O)C1